**Tautomers (calculated, gas phase, 298.15 K, ±0.4 kcal/mol)**

| tautomer A | tautomer B | ΔH (A to B) (kcal/mol) | ΔG (A to B) (kcal/mol) |
| --- | --- | --- | --- |
| Cc1c[nH]nnc1=O | Cc1cnnnc1O | -3.8 | -3.6 |
| Cc1cnn[nH]c1=O | Cc1cnnnc1O | 6.2 | 6.1 |
| CC1C=NN=NC1=O | Cc1cnnnc1O | -27.6 | -27.2 |